Bond dissociation enthalpies (calculated, isolated molecules, 298.15 K, some bonds left out, ±1.9 kJ/mol):

COCC1C=C(N)C1:

bond: radicals formed | bond dissociation enthalpy (kJ/mol)
C-O: [CH3] (methyl radical) + NC1=CC(C[O])C1 | 349.2
C-O: C[O] (methoxy radical) + [CH2]C1C=C(N)C1 | 357.8
C-C: [CH2]OC + NC1=C[CH]C1 | 332.0
C-N: COCC1C=[C]C1 + [NH2] (amino radical) | 445.2
C-H: [CH2]OCC1C=C(N)C1 + [H] (hydrogen atom) | 401.4
C-H: CO[CH]C1C=C(N)C1 + [H] (hydrogen atom) | 399.0
C-H: COC[C]1C=C(N)C1 + [H] (hydrogen atom) | 382.8
C-H: COCC1[C]=C(N)C1 + [H] (hydrogen atom) | 474.8
N-H: COCC1C=C([NH])C1 + [H] (hydrogen atom) | 363.9
C-H: COCC1[CH]C(N)=C1 + [H] (hydrogen atom) | 384.9

CCCPS:

C-C: [CH3] (methyl radical) + [CH2]CPS | 367.3
C-C: [CH2]C (ethyl radical) + [CH2]PS | 354.1
C-P: [CH2]CC + [PH]S | 281.5
P-S: CCC[PH] + [SH] (sulfanyl radical) | 292.2
C-H: [CH2]CCPS + [H] (hydrogen atom) | 424.8
C-H: C[CH]CPS + [H] (hydrogen atom) | 405.9
C-H: CC[CH]PS + [H] (hydrogen atom) | 405.7
P-H: CCC[P]S + [H] (hydrogen atom) | 319.7
S-H: CCCP[S] + [H] (hydrogen atom) | 316.3

O=C(CF)OCCO:

C-C: O=[C]OCCO + [CH2]F | 380.8
C-F: [CH2]C(=O)OCCO + [F] (fluorine atom) | 436.3
C-O: O=[C]CF + [O]CCO | 415.9
C-O: [O]C(=O)CF + [CH2]CO | 386.1
C-C: [CH2]OC(=O)CF + [CH2]O | 366.9
C-O: [CH2]COC(=O)CF + [OH] (hydroxyl radical) | 400.2
C-H: O=C([CH]F)OCCO + [H] (hydrogen atom) | 391.0
C-H: O=C(CF)O[CH]CO + [H] (hydrogen atom) | 417.5
C-H: O=C(CF)OC[CH]O + [H] (hydrogen atom) | 382.6
O-H: [O]CCOC(=O)CF + [H] (hydrogen atom) | 447.3

N=CC=CC1CC1:

C-C: [CH]=N + [CH]=CC1CC1 | 432.8
C-C: [CH]=CC=N + [CH]1CC1 | 466.0
N-H: [N]=CC=CC1CC1 + [H] (hydrogen atom) | 374.8
C-H: N=[C]C=CC1CC1 + [H] (hydrogen atom) | 395.7
C-H: N=C[C]=CC1CC1 + [H] (hydrogen atom) | 443.4
C-H: N=CC=[C]C1CC1 + [H] (hydrogen atom) | 448.3
C-H: N=CC=C[C]1CC1 + [H] (hydrogen atom) | 383.7
C-H: N=CC=CC1[CH]C1 + [H] (hydrogen atom) | 455.4

O=C(C=CO)CC1CC1:

C-C: O=[C]CC1CC1 + [CH]=CO | 448.8
C-O: [CH]=CC(=O)CC1CC1 + [OH] (hydroxyl radical) | 499.2
C-C: O=[C]C=CO + [CH2]C1CC1 | 355.6
C-C: [CH2]C(=O)C=CO + [CH]1CC1 | 385.7
C-H: O=C([C]=CO)CC1CC1 + [H] (hydrogen atom) | 486.2
O-H: [O]C=CC(=O)CC1CC1 + [H] (hydrogen atom) | 395.6
C-H: O=C([CH]C1CC1)C=CO + [H] (hydrogen atom) | 364.0
C-H: O=C(C=CO)C[C]1CC1 + [H] (hydrogen atom) | 446.5
C-H: O=C(C=CO)CC1[CH]C1 + [H] (hydrogen atom) | 457.2

CSCCCCCN:

C-S: [CH3] (methyl radical) + NCCCCC[S] | 305.4
C-S: C[S] + [CH2]CCCCN | 304.2
C-C: [CH2]SC + [CH2]CCCN | 340.7
C-C: [CH2]CSC + [CH2]CCN | 367.3
C-C: [CH2]CCSC + [CH2]CN | 372.1
C-C: [CH2]CCCSC + [CH2]N | 342.0
C-N: [CH2]CCCCSC + [NH2] (amino radical) | 356.9
C-H: [CH2]SCCCCCN + [H] (hydrogen atom) | 390.1
C-H: CS[CH]CCCCN + [H] (hydrogen atom) | 387.9
C-H: CSC[CH]CCCN + [H] (hydrogen atom) | 406.8
C-H: CSCC[CH]CCN + [H] (hydrogen atom) | 413.3
C-H: CSCCC[CH]CN + [H] (hydrogen atom) | 414.8
C-H: CSCCCC[CH]N + [H] (hydrogen atom) | 384.7
N-H: CSCCCCC[NH] + [H] (hydrogen atom) | 417.7

CSc1ccc(C)cc1:

C-S: [CH3] (methyl radical) + Cc1ccc([S])cc1 | 274.1
C-S: C[S] + Cc1cc[c]cc1 | 358.4
C-C: CSc1cc[c]cc1 + [CH3] (methyl radical) | 430.9
C-H: [CH2]Sc1ccc(C)cc1 + [H] (hydrogen atom) | 389.1
C-H: CSc1[c]cc(C)cc1 + [H] (hydrogen atom) | 465.6
C-H: CSc1c[c]c(C)cc1 + [H] (hydrogen atom) | 469.9
C-H: [CH2]c1ccc(SC)cc1 + [H] (hydrogen atom) | 367.5